Vibrations, calculated (gas phase, harmonic)

C/N=C(/C)c1ccc(Cl)cc1, C9H10ClN

Frequencies (harmonic, cm-1): 45, 69, 130, 161, 174, 196, 256, 271, 310, 364, 408, 413, 497, 568, 599, 612, 647, 738, 768, 843, 847, 940, 967, 985, 1035, 1045, 1079, 1099, 1121, 1123, 1131, 1180, 1198, 1291, 1311, 1328, 1406, 1426, 1440, 1480, 1488, 1494, 1512, 1529, 1611, 1642, 1708, 3022, 3038, 3095, 3100, 3115, 3156, 3186, 3187, 3212, 3213
Zero-point energy: 4.576 eV
Entropy at 298.15 K (vibrations below 60 cm^-1 counted as 60): 430.0 J/(mol K)
Rotational constants (GHz): 2.353, 0.476, 0.432

C/N=C(/C)c1ccc(F)cc1, C9H10FN

Frequencies (harmonic, cm-1): 48, 83, 140, 161, 188, 226, 270, 276, 386, 410, 421, 449, 517, 591, 599, 651, 668, 742, 835, 838, 853, 941, 962, 981, 1034, 1045, 1079, 1099, 1114, 1131, 1178, 1180, 1267, 1296, 1317, 1326, 1406, 1435, 1440, 1479, 1488, 1494, 1512, 1550, 1636, 1656, 1708, 3021, 3038, 3094, 3101, 3114, 3154, 3189, 3190, 3217, 3217
Zero-point energy: 4.615 eV
Entropy at 298.15 K (vibrations below 60 cm^-1 counted as 60): 418.0 J/(mol K)
Rotational constants (GHz): 2.362, 0.651, 0.569

C/N=C(\C)c1ccc(F)cc1, C9H10FN

Frequencies (harmonic, cm-1): 29, 89, 108, 151, 164, 223, 321, 342, 352, 392, 422, 464, 497, 568, 578, 643, 713, 732, 830, 838, 857, 932, 960, 996, 1032, 1038, 1066, 1099, 1109, 1116, 1162, 1176, 1265, 1320, 1324, 1327, 1403, 1433, 1441, 1482, 1492, 1509, 1526, 1551, 1637, 1655, 1697, 3016, 3048, 3081, 3112, 3130, 3166, 3201, 3208, 3218, 3222
Zero-point energy: 4.616 eV
Entropy at 298.15 K (vibrations below 60 cm^-1 counted as 60): 419.5 J/(mol K)
Rotational constants (GHz): 3.197, 0.565, 0.484

C/N=C(\C)c1ccc(OC)cc1, C10H13NO

Frequencies (harmonic, cm-1): 26, 68, 113, 116, 146, 156, 212, 253, 267, 327, 346, 357, 423, 441, 494, 504, 571, 593, 644, 712, 738, 820, 820, 856, 931, 949, 1001, 1028, 1038, 1067, 1080, 1098, 1110, 1129, 1162, 1183, 1198, 1214, 1285, 1325, 1334, 1351, 1402, 1433, 1451, 1479, 1483, 1492, 1507, 1509, 1518, 1526, 1553, 1623, 1659, 1694, 3013, 3022, 3048, 3078, 3090, 3110, 3127, 3159, 3166, 3196, 3199, 3217, 3221
Zero-point energy: 5.732 eV
Entropy at 298.15 K (vibrations below 60 cm^-1 counted as 60): 452.4 J/(mol K)
Rotational constants (GHz): 3.000, 0.431, 0.380